Isomers, computed (gas phase, 298.15 K, machine-learned potential, ±0.5 kcal/mol):

C10H16O2:

isomer,relative enthalpy (kcal/mol)
COC(=O)[C@H]1CC[C@@H]1C1CCC1,32.3
CC(C)C(=O)/C=C/[C@H](O)C1CC1,36.2
CC(C)(C)[C@H]1CC[C@@H](C=O)C1=O,3.7
COC[C@H]1C=CCC[C@@H]1[C@H]1CO1,52.1
C=C[C@H]1CCC[C@@H](OC(C)=O)C1,0.0
C#CC[C@H](OC(C)=O)C(C)(C)C,29.0

C8H8ClNOS:

isomer,relative enthalpy (kcal/mol)
O=C(CS)Nc1cccc(Cl)c1,0.0
O=C(CCl)Nc1cccc(S)c1,0.3
O=C(NCCl)c1cccc(S)c1,0.8
O=C(NCS)c1cccc(Cl)c1,0.7

C3H4N2OS:

isomer,relative enthalpy (kcal/mol)
CSc1cnon1,56.7
COc1cnsn1,13.6
Cc1noc(S)n1,23.5
CSc1cnno1,46.2
Oc1cc(S)[nH]n1,13.4
COc1csnn1,34.1
Oc1nc(S)c[nH]1,0.0